# Reaction thermochemistry (calculated, isolated molecules, 298.15 K, ±0.6 kcal/mol)

{"reaction": "C1CC(C2COCO2)C1 + [H][H] → CCCCC1COCO1", "reaction_enthalpy_kcal_per_mol": -33.7}
{"reaction": "C1CC(C2COCO2)C1 + [H][H] → CCC(C)C1COCO1", "reaction_enthalpy_kcal_per_mol": -35.0}
{"reaction": "C1CC(C2COCO2)C1 + ClCl → ClC1OCOC1C1CCC1 + Cl", "reaction_enthalpy_kcal_per_mol": -33.2}
{"reaction": "C1CC(C2COCO2)C1 + ClCl → ClC1CC(C2COCO2)C1 + Cl", "reaction_enthalpy_kcal_per_mol": -32.2}
{"reaction": "C1OCC(C2CO2)O1 + ClCl → ClC1OCOC1C1CO1 + Cl", "reaction_enthalpy_kcal_per_mol": -32.5}
{"reaction": "C1OCC(C2CO2)O1 + O → OCC(O)C1COCO1", "reaction_enthalpy_kcal_per_mol": -24.6}
{"reaction": "C1OCC(C2CO2)O1 + ClCl → ClC1(C2CO2)COCO1 + Cl", "reaction_enthalpy_kcal_per_mol": -32.9}
{"reaction": "C=C(C)C1COCO1 + BrBr → CC(Br)(CBr)C1COCO1", "reaction_enthalpy_kcal_per_mol": -29.3}
{"reaction": "C=C(C)C1COCO1 + C=CC=C → CC1(C2COCO2)CC=CCC1", "reaction_enthalpy_kcal_per_mol": -38.8}
{"reaction": "C=C(C)C1COCO1 + Br → CC(C)(Br)C1COCO1", "reaction_enthalpy_kcal_per_mol": -20.4}
{"reaction": "C=C(C)C1COCO1 + C → C=CC1COCO1 + CC", "reaction_enthalpy_kcal_per_mol": 6.6}
{"reaction": "C=CC1COCO1 + Cl → CC(Cl)C1COCO1", "reaction_enthalpy_kcal_per_mol": -19.1}
{"reaction": "C=CC1COCO1 + Cl → ClCCC1COCO1", "reaction_enthalpy_kcal_per_mol": -16.1}
{"reaction": "C=CC1COCO1 + C → C=C + CC1COCO1", "reaction_enthalpy_kcal_per_mol": 3.7}
{"reaction": "C=CC1COCO1 + Br → BrCCC1COCO1", "reaction_enthalpy_kcal_per_mol": -18.4}
{"reaction": "C=CCC1COCO1 + Br → BrCCCC1COCO1", "reaction_enthalpy_kcal_per_mol": -17.3}
{"reaction": "C=CCC1COCO1 + ClCl → C=CCC1COC(Cl)O1 + Cl", "reaction_enthalpy_kcal_per_mol": -36.6}
{"reaction": "C=CCC1COCO1 + [H][H] → CCCC1COCO1", "reaction_enthalpy_kcal_per_mol": -30.2}
{"reaction": "C=CCC1COCO1 + C → C=CC + CC1COCO1", "reaction_enthalpy_kcal_per_mol": 2.3}
{"reaction": "CC#CC1COCO1 + [H][H] → CC=CC1COCO1", "reaction_enthalpy_kcal_per_mol": -41.3}
{"reaction": "CC#CC1COCO1 + ClCl → CC#CC1(Cl)COCO1 + Cl", "reaction_enthalpy_kcal_per_mol": -30.7}
{"reaction": "CC#CC1COCO1 + C → C#CC1COCO1 + CC", "reaction_enthalpy_kcal_per_mol": 7.5}
{"reaction": "CC#CC1COCO1 + ClCl → ClCC#CC1COCO1 + Cl", "reaction_enthalpy_kcal_per_mol": -23.9}
{"reaction": "CC(=O)CC1COCO1 + CO → COC(C)(O)CC1COCO1", "reaction_enthalpy_kcal_per_mol": -10.4}
{"reaction": "CC(=O)CC1COCO1 + O → CC(O)(O)CC1COCO1", "reaction_enthalpy_kcal_per_mol": -7.0}
{"reaction": "CC(=O)CC1COCO1 + NO → CC(CC1COCO1)=NO + O", "reaction_enthalpy_kcal_per_mol": -10.7}
{"reaction": "CC(=O)CC1COCO1 + CN → CN=C(C)CC1COCO1 + O", "reaction_enthalpy_kcal_per_mol": -0.8}
{"reaction": "CC(=O)OC1COCO1 + ClCl → CC(=O)OC1(Cl)COCO1 + Cl", "reaction_enthalpy_kcal_per_mol": -28.1}
{"reaction": "CC(=O)OC1COCO1 + ClCl → CC(=O)OC1COC(Cl)O1 + Cl", "reaction_enthalpy_kcal_per_mol": -34.5}
{"reaction": "CC(=O)OC1COCO1 + O → CC(=O)O + OC1COCO1", "reaction_enthalpy_kcal_per_mol": 0.3}
{"reaction": "CC(=O)OC1COCO1 + C → CC + O=COC1COCO1", "reaction_enthalpy_kcal_per_mol": 10.7}
{"reaction": "CC1COCO1 + ClCl → ClCC1COCO1 + Cl", "reaction_enthalpy_kcal_per_mol": -28.3}
{"reaction": "CC1COCO1 + ClCl → CC1OCOC1Cl + Cl", "reaction_enthalpy_kcal_per_mol": -33.4}
{"reaction": "COC(=O)C1COCO1 + O → CO + O=C(O)C1COCO1", "reaction_enthalpy_kcal_per_mol": 4.1}
{"reaction": "COC(=O)C1COCO1 + ClCl → COC(=O)C1COC(Cl)O1 + Cl", "reaction_enthalpy_kcal_per_mol": -35.2}
{"reaction": "COC(=O)C1COCO1 + C → CC1COCO1 + COC=O", "reaction_enthalpy_kcal_per_mol": 4.7}
{"reaction": "COC(=O)C1COCO1 + ClCl → COC(=O)C1(Cl)COCO1 + Cl", "reaction_enthalpy_kcal_per_mol": -29.4}
{"reaction": "CP(C)C1COCO1 + ClCl → CP(C)C1COC(Cl)O1 + Cl", "reaction_enthalpy_kcal_per_mol": -36.6}
{"reaction": "CP(C)C1COCO1 + ClCl → CP(C)C1(Cl)COCO1 + Cl", "reaction_enthalpy_kcal_per_mol": -33.4}